Computed reaction enthalpies from bond strengths (isolated molecules, 298.15 K, bond dissociation enthalpies in kJ/mol, ±2 kJ/mol):

N#CN1CCN(C2CC2)CC1 + hydrogen fluoride (F) -> fluorocyclopropane (FC1CC1) + N#CN1CCNCC1
Broken: C-N in N#CN1CCN(C2CC2)CC1 387.2, F-H in hydrogen fluoride (F) 570.3
Formed: C-F in fluorocyclopropane (FC1CC1) 501.2, N-H in N#CN1CCNCC1 399.9
ΔH = 957.5 - 901.1 = 56.4 kJ/mol